**Computed vibrations of NC/C=C/C(=O)CS, C5H9NOS (isolated molecules, harmonic)**

Frequencies (harmonic, cm-1): 48, 52, 115, 137, 204, 224, 251, 270, 309, 405, 553, 592, 662, 726, 801, 823, 853, 917, 923, 956, 1007, 1019, 1126, 1158, 1184, 1223, 1252, 1311, 1331, 1389, 1395, 1465, 1474, 1667, 1688, 1750, 2702, 3034, 3067, 3075, 3153, 3154, 3180, 3507, 3594
Zero-point energy: 357 kJ/mol
Entropy at 298.15 K (vibrations below 60 cm^-1 counted as 60): 410.1 J/(mol K)
Rotational constants (GHz): 2.738, 0.813, 0.670